# Bond dissociation enthalpies of CSc1cc(C(C)C)no1, calculated (isolated molecules, 298.15 K, from a machine-learned potential, ±0.02 eV)

| bond | radicals formed | bond dissociation enthalpy (eV) |
| --- | --- | --- |
| C-H | CSc1[c]c(C(C)C)no1 + hydrogen atom ([H]) | 5.258 |
| C-C | CSc1c[c]no1 + isopropyl radical (C[CH]C) | 4.653 |
| C-H | [CH2]C(C)c1cc(SC)on1 + hydrogen atom ([H]) | 4.428 |
| C-H | [CH2]Sc1cc(C(C)C)no1 + hydrogen atom ([H]) | 4.138 |
| C-S | C[S] + CC(C)c1c[c]on1 | 3.987 |
| C-H | CSc1cc([C](C)C)no1 + hydrogen atom ([H]) | 3.812 |
| C-C | C[CH]c1cc(SC)on1 + methyl radical ([CH3]) | 3.453 |
| C-S | methyl radical ([CH3]) + CC(C)c1cc([S])on1 | 2.849 |